## Molecules in contact, calculated (gas phase, best geometry found, against the relaxed molecules far apart, from a machine-learned potential, ±0.4 kJ/mol)

pair	binding energy (kJ/mol)	closest contact
C=NCCC#N with CF (fluoromethane)	17.8	N···H 2.60 Å